# Proton affinities of C1CC2OCSCC2O1, computed (isolated molecules, 298.15 K, ±2 kJ/mol)

ion formed	atom	proton affinity (kJ/mol)
C1CC2OCSCC2[OH+]1	O	856
C1CC2OC[SH+]CC2O1	S	856
C1CC2[OH+]CSCC2O1	O	801